**Enthalpies of homolysis (computed, isolated molecules, 298.15 K, from a machine-learned potential, ±2 kJ/mol)**

**CSC1CCCCOC1**

bond: radicals formed; enthalpy of homolysis (kJ/mol)
C-S: methyl radical ([CH3]) + [S]C1CCCCOC1; 310.0
C-S: C[S] + [CH]1CCCCOC1; 293.1
C-H: [CH2]SC1CCCCOC1 + hydrogen atom ([H]); 393.0
C-H: CS[C]1CCCCOC1 + hydrogen atom ([H]); 380.3
C-H: CSC1[CH]CCCOC1 + hydrogen atom ([H]); 403.7
C-H: CSC1C[CH]CCOC1 + hydrogen atom ([H]); 412.1
C-H: CSC1CC[CH]COC1 + hydrogen atom ([H]); 404.6
C-H: CSC1CCC[CH]OC1 + hydrogen atom ([H]); 404.8
C-H: CSC1[CH]OCCCC1 + hydrogen atom ([H]); 398.0

**CCC1=CC(C(F)F)C1**

C-C: methyl radical ([CH3]) + [CH2]C1=CC(C(F)F)C1; 315.6
C-C: ethyl radical ([CH2]C) + FC(F)C1C=[C]C1; 436.5
C-C: CCC1=C[CH]C1 + F[CH]F; 369.3
C-F: CCC1=CC([CH]F)C1 + fluorine atom ([F]); 507.1
C-H: [CH2]CC1=CC(C(F)F)C1 + hydrogen atom ([H]); 427.9
C-H: C[CH]C1=CC(C(F)F)C1 + hydrogen atom ([H]); 353.7
C-H: CCC1=[C]C(C(F)F)C1 + hydrogen atom ([H]); 472.6
C-H: CCC1=C[C](C(F)F)C1 + hydrogen atom ([H]); 389.0
C-H: CCC1=CC([C](F)F)C1 + hydrogen atom ([H]); 423.8
C-H: CCC1=CC(C(F)F)[CH]1 + hydrogen atom ([H]); 384.9

**CN(C)CC(=O)NCBr**

C-N: methyl radical ([CH3]) + C[N]CC(=O)NCBr; 330.3
C-N: C[N]C + [CH2]C(=O)NCBr; 329.6
C-C: [CH2]N(C)C + O=[C]NCBr; 351.7
C-N: CN(C)C[C]=O + [NH]CBr; 413.3
C-N: CN(C)CC([NH])=O + [CH2]Br; 420.7
C-Br: [CH2]NC(=O)CN(C)C + bromine atom ([Br]); 271.5
C-H: [CH2]N(C)CC(=O)NCBr + hydrogen atom ([H]); 393.4
C-H: CN(C)[CH]C(=O)NCBr + hydrogen atom ([H]); 362.9
N-H: CN(C)CC(=O)[N]CBr + hydrogen atom ([H]); 474.5
C-H: CN(C)CC(=O)N[CH]Br + hydrogen atom ([H]); 402.8

**C=CC(OCC=CF)c1ccc(C)cc1**

C-C: vinyl radical ([CH]=C) + Cc1ccc([CH]OCC=CF)cc1; 359.7
C-O: C=C[CH]c1ccc(C)cc1 + [O]CC=CF; 275.0
C-O: C=CC([O])c1ccc(C)cc1 + [CH2]C=CF; 302.5
C-C: [CH2]OC(C=C)c1ccc(C)cc1 + [CH]=CF; 425.6
C-F: [CH]=CCOC(C=C)c1ccc(C)cc1 + fluorine atom ([F]); 519.6
C-C: C=C[CH]OCC=CF + Cc1cc[c]cc1; 358.4
C-C: C=CC(OCC=CF)c1cc[c]cc1 + methyl radical ([CH3]); 432.7
C-H: [CH]=CC(OCC=CF)c1ccc(C)cc1 + hydrogen atom ([H]); 467.2
C-H: C=[C]C(OCC=CF)c1ccc(C)cc1 + hydrogen atom ([H]); 460.6
C-H: C=C[C](OCC=CF)c1ccc(C)cc1 + hydrogen atom ([H]); 324.8
C-H: C=CC(O[CH]C=CF)c1ccc(C)cc1 + hydrogen atom ([H]); 344.5
C-H: C=CC(OC[C]=CF)c1ccc(C)cc1 + hydrogen atom ([H]); 471.1
C-H: C=CC(OCC=[C]F)c1ccc(C)cc1 + hydrogen atom ([H]); 472.9
C-H: C=CC(OCC=CF)c1[c]cc(C)cc1 + hydrogen atom ([H]); 471.1
C-H: C=CC(OCC=CF)c1c[c]c(C)cc1 + hydrogen atom ([H]); 470.8
C-H: [CH2]c1ccc(C(C=C)OCC=CF)cc1 + hydrogen atom ([H]); 375.9

**COCCC(=O)NCc1ccc(C(F)(F)F)cc1**

C-O: methyl radical ([CH3]) + [O]CCC(=O)NCc1ccc(C(F)(F)F)cc1; 356.1
C-O: methoxy radical (C[O]) + [CH2]CC(=O)NCc1ccc(C(F)(F)F)cc1; 367.4
C-C: [CH2]OC + [CH2]C(=O)NCc1ccc(C(F)(F)F)cc1; 357.7
C-C: [CH2]COC + O=[C]NCc1ccc(C(F)(F)F)cc1; 381.9
C-N: COCC[C]=O + [NH]Cc1ccc(C(F)(F)F)cc1; 415.9
C-N: COCCC([NH])=O + [CH2]c1ccc(C(F)(F)F)cc1; 357.6
C-C: [CH2]NC(=O)CCOC + FC(F)(F)c1cc[c]cc1; 405.0
C-C: COCCC(=O)NCc1cc[c]cc1 + F[C](F)F; 464.1
C-F: COCCC(=O)NCc1ccc([C](F)F)cc1 + fluorine atom ([F]); 500.9
C-H: [CH2]OCCC(=O)NCc1ccc(C(F)(F)F)cc1 + hydrogen atom ([H]); 407.1
C-H: CO[CH]CC(=O)NCc1ccc(C(F)(F)F)cc1 + hydrogen atom ([H]); 397.5
C-H: COC[CH]C(=O)NCc1ccc(C(F)(F)F)cc1 + hydrogen atom ([H]); 411.0
N-H: COCCC(=O)[N]Cc1ccc(C(F)(F)F)cc1 + hydrogen atom ([H]); 459.9
C-H: COCCC(=O)N[CH]c1ccc(C(F)(F)F)cc1 + hydrogen atom ([H]); 339.3
C-H: COCCC(=O)NCc1[c]cc(C(F)(F)F)cc1 + hydrogen atom ([H]); 473.3
C-H: COCCC(=O)NCc1c[c]c(C(F)(F)F)cc1 + hydrogen atom ([H]); 476.5

**CCN1CCC2(Cl)OCCC(O)C2(N)C1**

C-C: methyl radical ([CH3]) + [CH2]N1CCC2(Cl)OCCC(O)C2(N)C1; 344.0
C-N: ethyl radical ([CH2]C) + NC12C[N]CCC1(Cl)OCCC2O; 344.7
C-Cl: CCN1CC[C]2OCCC(O)C2(N)C1 + chlorine atom ([Cl]); 347.8
C-O: CCN1CCC2(Cl)OCC[CH]C2(N)C1 + hydroxyl radical ([OH]); 421.3
C-N: CCN1CCC2(Cl)OCCC(O)[C]2C1 + amino radical ([NH2]); 364.2
C-H: [CH2]CN1CCC2(Cl)OCCC(O)C2(N)C1 + hydrogen atom ([H]); 422.9
C-H: C[CH]N1CCC2(Cl)OCCC(O)C2(N)C1 + hydrogen atom ([H]); 388.2
C-H: CCN1[CH]CC2(Cl)OCCC(O)C2(N)C1 + hydrogen atom ([H]); 386.2
C-H: CCN1C[CH]C2(Cl)OCCC(O)C2(N)C1 + hydrogen atom ([H]); 416.1
C-H: CCN1CCC2(Cl)O[CH]CC(O)C2(N)C1 + hydrogen atom ([H]); 408.3
C-H: CCN1CCC2(Cl)OC[CH]C(O)C2(N)C1 + hydrogen atom ([H]); 416.4
C-H: CCN1CCC2(Cl)OCC[C](O)C2(N)C1 + hydrogen atom ([H]); 395.6
O-H: CCN1CCC2(Cl)OCCC([O])C2(N)C1 + hydrogen atom ([H]); 459.2
N-H: CCN1CCC2(Cl)OCCC(O)C2([NH])C1 + hydrogen atom ([H]); 434.7
C-H: CCN1[CH]C2(N)C(O)CCOC2(Cl)CC1 + hydrogen atom ([H]); 393.7